Bond strengths of CC(=O)NCC(=O)NC[N+](=O)[O-] (computed, isolated molecules, 298.15 K, ±0.5 kcal/mol):

| bond | radicals formed | bond dissociation enthalpy (kcal/mol) |
| --- | --- | --- |
| N-H | CC(=O)NCC(=O)[N]C[N+](=O)[O-] + [H] | 115.8 |
| N-H | CC(=O)[N]CC(=O)NC[N+](=O)[O-] + [H] | 110.8 |
| C-N | CC(=O)NC[C]=O + [NH]C[N+](=O)[O-] | 101.1 |
| C-N | CC(=O)NCC([NH])=O + [CH2][N+](=O)[O-] | 100.7 |
| C-H | [CH2]C(=O)NCC(=O)NC[N+](=O)[O-] + [H] | 98.9 |
| C-N | C[C]=O + [NH]CC(=O)NC[N+](=O)[O-] | 98.0 |
| C-N | CC([NH])=O + [CH2]C(=O)NC[N+](=O)[O-] | 95.9 |
| C-C | [CH3] + O=[C]NCC(=O)NC[N+](=O)[O-] | 92.5 |
| C-H | CC(=O)NCC(=O)N[CH][N+](=O)[O-] + [H] | 90.7 |
| C-C | [CH2]NC(C)=O + O=[C]NC[N+](=O)[O-] | 88.0 |
| C-H | CC(=O)N[CH]C(=O)NC[N+](=O)[O-] + [H] | 86.9 |
| C-N | [CH2]NC(=O)CNC(C)=O + O=[N+][O-] | 56.6 |